# Geometry, calculated (gas phase, Å, at the energy minimum)

## COC(=O)/C=C\CS, C5H8O2S

Rotational constants (GHz): 4.101, 0.828, 0.734

16
COC(=O)/C=C\CS
H -2.428 2.085 -0.085
H 1.619 0.538 1.303
S 3.254 -0.241 -0.268
H 2.632 -0.773 1.935
C -0.190 -1.211 0.190
H -3.570 1.166 -1.106
C 2.047 -0.432 1.083
C -0.668 0.129 -0.198
H 2.401 0.371 -1.097
O -1.979 0.099 -0.486
H -2.009 1.731 -1.769
C -2.526 1.359 -0.888
O 0.003 1.132 -0.279
H 1.271 -2.479 0.935
C 1.010 -1.447 0.736
H -0.869 -2.029 -0.004

## C#CCC(=O)/C=C(/O)c1ccc(Cl)cc1, C12H9ClO2

Rotational constants (GHz): 1.329, 0.231, 0.208

24
C#CCC(=O)/C=C(/O)c1ccc(Cl)cc1
H -3.047 -0.386 -0.847
H -1.405 -2.369 1.245
Cl -1.701 1.951 -4.861
H 1.130 0.953 3.547
C 2.462 -0.608 3.132
H -3.482 0.802 -2.979
H 0.246 -1.336 2.101
C -0.916 -0.154 -0.961
H 3.463 -2.567 3.677
C 1.013 0.579 1.453
H 1.159 0.196 -1.382
C 1.819 0.646 2.756
C 2.988 -1.654 3.420
C -0.092 0.970 -2.931
O -1.523 -1.952 0.386
H 2.554 1.439 2.636
C 0.145 0.327 -1.726
C -1.401 1.139 -3.364
O 1.061 1.523 0.689
C -2.223 0.004 -1.426
C 0.189 -0.619 1.289
C -0.692 -0.885 0.296
H 0.726 1.341 -3.530
C -2.473 0.663 -2.622